**Reaction energies (calculated, gas phase, 298.15 K, ±0.03 eV)**

reaction	ΔH (eV)	Gibbs energy of reaction (eV)	log10 K
O=C(O)CSSCCF + O (water) -> O=CCSSCCF + OO (hydrogen peroxide)	3.794	3.723	-62.9
FCCS + O=CCS -> O=CCSSCCF + [H][H] (hydrogen)	0.225	0.386	-6.5
CC=O (acetaldehyde) + CSSCCF -> O=CCSSCCF + C (methane)	-0.074	0.032	-0.5
ON=CCSSCCF + O (water) -> O=CCSSCCF + NO (hydroxylamine)	0.578	0.498	-8.4